Enthalpies of homolysis, computed (isolated molecules, 298.15 K, machine-learned potential, ±0.5 kcal/mol)

N=C(CC(F)F)C(F)F

| bond | radicals formed | enthalpy of homolysis (kcal/mol) |
| --- | --- | --- |
| C-C | [CH2]C(=N)C(F)F + F[CH]F | 85.5 |
| C-C | N=[C]CC(F)F + F[CH]F | 90.0 |
| C-C | N=[C]C(F)F + [CH2]C(F)F | 92.5 |
| N-H | [N]=C(CC(F)F)C(F)F + [H] (hydrogen atom) | 93.8 |
| C-H | N=C([CH]C(F)F)C(F)F + [H] (hydrogen atom) | 94.4 |
| C-H | N=C(CC(F)F)[C](F)F + [H] (hydrogen atom) | 95.0 |
| C-H | N=C(C[C](F)F)C(F)F + [H] (hydrogen atom) | 102.4 |
| C-F | N=C([CH]F)CC(F)F + [F] (fluorine atom) | 107.0 |
| C-F | N=C(C[CH]F)C(F)F + [F] (fluorine atom) | 120.5 |

N#CC1CCCCSC1

| bond | radicals formed | enthalpy of homolysis (kcal/mol) |
| --- | --- | --- |
| C-H | N#C[C]1CCCCSC1 + [H] (hydrogen atom) | 89.2 |
| C-H | N#CC1CCC[CH]SC1 + [H] (hydrogen atom) | 92.7 |
| C-H | N#CC1[CH]SCCCC1 + [H] (hydrogen atom) | 93.5 |
| C-H | N#CC1CC[CH]CSC1 + [H] (hydrogen atom) | 97.8 |
| C-H | N#CC1C[CH]CCSC1 + [H] (hydrogen atom) | 97.8 |
| C-H | N#CC1[CH]CCCSC1 + [H] (hydrogen atom) | 97.9 |
| C-C | [C]#N + [CH]1CCCCSC1 | 117.2 |